**Computed bond dissociation enthalpy by substituent (gas phase, 298.15 K, machine-learned potential, ±0.6 kcal/mol)**

substituent: molecule | product | bond dissociation enthalpy (kcal/mol)
- dimethoxyphosphoryloxy: COP(=O)(OC)OCC(C)O | COP(=O)(OC)OC[C](C)O + [H] | 91.2
- methylsulfonyloxy: CC(O)COS(C)(=O)=O | C[C](O)COS(C)(=O)=O + [H] | 91.7
- aminomethyl: CC(O)CCN | C[C](O)CCN + [H] | 92.2
- dimethylamino: CC(O)CN(C)C | C[C](O)CN(C)C + [H] | 92.4
- tert-butyl: CC(O)CC(C)(C)C | C[C](O)CC(C)(C)C + [H] | 92.9
- chloro: CC(O)CCl | C[C](O)CCl + [H] | 93.3
- hydroxy: CC(O)CO | C[C](O)CO + [H] | 93.4
- formyl: CC(O)CC=O | C[C](O)CC=O + [H] | 93.8
- diazomethyl: CC(O)CC=[N+]=[N-] | C[C](O)CC=[N+]=[N-] + [H] | 93.9
- carboxy: CC(O)CC(=O)O | C[C](O)CC(=O)O + [H] | 93.9
- azidocarbonyl: CC(O)CC(=O)N=[N+]=[N-] | C[C](O)CC(=O)N=[N+]=[N-] + [H] | 93.9
- peroxycarboxy: CC(O)CC(=O)OO | C[C](O)CC(=O)OO + [H] | 94.0
- H: 2-propanol, CC(C)O | C[C](C)O + [H] | 94.0
- methylperoxy: COOCC(C)O | COOC[C](C)O + [H] | 94.3
- methyl: CCC(C)O | CC[C](C)O + [H] | 94.3
- nitrooxy: CC(O)CO[N+](=O)[O-] | C[C](O)CO[N+](=O)[O-] + [H] | 94.5
- trifluoromethyl: CC(O)CC(F)(F)F | C[C](O)CC(F)(F)F + [H] | 94.5
- azido: CC(O)CN=[N+]=[N-] | C[C](O)CN=[N+]=[N-] + [H] | 94.5
- fluoro: CC(O)CF | C[C](O)CF + [H] | 94.5
- ethynyl: C#CCC(C)O | C#CC[C](C)O + [H] | 94.7

- amino: C#CCN(C)C(=O)CN | C#CCN(C)C(=O)[CH]N + [H] | 81.1
- acetamido: C#CCN(C)C(=O)CNC(C)=O | C#CCN(C)C(=O)[CH]NC(C)=O + [H] | 84.8
- phenyl: C#CCN(C)C(=O)Cc1ccccc1 | C#CCN(C)C(=O)[CH]c1ccccc1 + [H] | 86.7
- ethynyl: C#CCC(=O)N(C)CC#C | C#C[CH]C(=O)N(C)CC#C + [H] | 88.3
- methoxy: C#CCN(C)C(=O)COC | C#CCN(C)C(=O)[CH]OC + [H] | 90.0
- cyclopropyl: C#CCN(C)C(=O)CC1CC1 | C#CCN(C)C(=O)[CH]C1CC1 + [H] | 90.7
- dimethylphosphino: C#CCN(C)C(=O)CP(C)C | C#CCN(C)C(=O)[CH]P(C)C + [H] | 91.9
- cyano: C#CCN(C)C(=O)CC#N | C#CCN(C)C(=O)[CH]C#N + [H] | 92.2
- carboxy: C#CCN(C)C(=O)CC(=O)O | C#CCN(C)C(=O)[CH]C(=O)O + [H] | 93.2
- carbamoyl: C#CCN(C)C(=O)CC(N)=O | C#CCN(C)C(=O)[CH]C(N)=O + [H] | 93.4
- acetoxy: C#CCN(C)C(=O)COC(C)=O | C#CCN(C)C(=O)[CH]OC(C)=O + [H] | 93.8
- chloro: C#CCN(C)C(=O)CCl | C#CCN(C)C(=O)[CH]Cl + [H] | 93.8
- acetyl: C#CCN(C)C(=O)CC(C)=O | C#CCN(C)C(=O)[CH]C(C)=O + [H] | 94.3
- ethyl: C#CCN(C)C(=O)CCC | C#CCN(C)C(=O)[CH]CC + [H] | 94.7
- isopropyl: C#CCN(C)C(=O)CC(C)C | C#CCN(C)C(=O)[CH]C(C)C + [H] | 94.9
- benzyl: C#CCN(C)C(=O)CCc1ccccc1 | C#CCN(C)C(=O)[CH]Cc1ccccc1 + [H] | 95.2
- chloromethyl: C#CCN(C)C(=O)CCCl | C#CCN(C)C(=O)[CH]CCl + [H] | 96.1
- H: C#CCN(C)C(C)=O | C#CCN(C)C([CH2])=O + [H] | 99.0
- trifluoromethyl: C#CCN(C)C(=O)CC(F)(F)F | C#CCN(C)C(=O)[CH]C(F)(F)F + [H] | 100.5
- methylsulfonyl: C#CCN(C)C(=O)CS(C)(=O)=O | C#CCN(C)C(=O)[CH]S(C)(=O)=O + [H] | 101.9

- tert-butyl: CC(C)(C)CNc1cccc(F)c1 | CC(C)(C)C[N]c1cccc(F)c1 + [H] | 87.6
- hydroxymethyl: OCCNc1cccc(F)c1 | OCC[N]c1cccc(F)c1 + [H] | 88.2
- carbamoyl: NC(=O)CNc1cccc(F)c1 | NC(=O)C[N]c1cccc(F)c1 + [H] | 88.3
- trifluoromethyl: Fc1cccc(NCC(F)(F)F)c1 | Fc1cccc([N]CC(F)(F)F)c1 + [H] | 88.4
- isopropyl: CC(C)CNc1cccc(F)c1 | CC(C)C[N]c1cccc(F)c1 + [H] | 88.6
- ethyl: CCCNc1cccc(F)c1 | CCC[N]c1cccc(F)c1 + [H] | 88.8
- methyl: CCNc1cccc(F)c1 | CC[N]c1cccc(F)c1 + [H] | 89.1
- H: CNc1cccc(F)c1 | C[N]c1cccc(F)c1 + [H] | 89.1
- dimethylamino: CN(C)CNc1cccc(F)c1 | CN(C)C[N]c1cccc(F)c1 + [H] | 89.3
- benzyl: Fc1cccc(NCCc2ccccc2)c1 | Fc1cccc([N]CCc2ccccc2)c1 + [H] | 89.5
- methylsulfonyl: CS(=O)(=O)CNc1cccc(F)c1 | CS(=O)(=O)C[N]c1cccc(F)c1 + [H] | 89.6
- vinyl: C=CCNc1cccc(F)c1 | C=CC[N]c1cccc(F)c1 + [H] | 90.3
- mercapto: Fc1cccc(NCS)c1 | Fc1cccc([N]CS)c1 + [H] | 90.3
- formyl: O=CCNc1cccc(F)c1 | O=CC[N]c1cccc(F)c1 + [H] | 90.6
- methoxy: COCNc1cccc(F)c1 | COC[N]c1cccc(F)c1 + [H] | 90.9
- bromo: Fc1cccc(NCBr)c1 | Fc1cccc([N]CBr)c1 + [H] | 92.3
- fluoro: FCNc1cccc(F)c1 | FC[N]c1cccc(F)c1 + [H] | 92.7
- chloro: Fc1cccc(NCCl)c1 | Fc1cccc([N]CCl)c1 + [H] | 92.8
- methoxycarbonyl: COC(=O)CNc1cccc(F)c1 | COC(=O)C[N]c1cccc(F)c1 + [H] | 93.0
- nitro: O=[N+]([O-])CNc1cccc(F)c1 | O=[N+]([O-])C[N]c1cccc(F)c1 + [H] | 93.5